Calculated enthalpies of isomers (gas phase, 298.15 K)

**C6H7BrO2 (±0.4 kcal/mol)**

| isomer | enthalpy above the lowest of these (kcal/mol) |
| --- | --- |
| C#CCCC(=O)[C@H](O)Br | 3.9 |
| COC(=O)CC#CCBr | 0.0 |

**C4H7NO2 (±0.3 kcal/mol)**

| isomer | enthalpy above the lowest of these (kcal/mol) |
| --- | --- |
| C/C=C/C[N+](=O)[O-] | 88.5 |
| C/C=C(\C)[N+](=O)[O-] | 85.3 |
| O/C=C\C=N\CO | 37.0 |
| N[C@H](O)/C=C/C=O | 35.6 |
| N/C=C(\O)CC=O | 33.9 |
| C[C@H](O)[C@H](O)C#N | 26.3 |
| C=CC(=O)OCN | 22.6 |
| N/C=C\C(=O)CO | 21.9 |
| NC(=O)/C=C\CO | 20.1 |
| C=C(O)CC(N)=O | 12.0 |
| C/C(=C/N)C(=O)O | 3.9 |
| C/C(O)=C/C(N)=O | 0.0 |

**C5H3N3O2 (±0.5 kcal/mol)**

| isomer | enthalpy above the lowest of these (kcal/mol) |
| --- | --- |
| N#Cc1nc(C(N)=O)co1 | 2.8 |
| N#Cc1cc(C(=O)O)[nH]n1 | 0.0 |

**C9H14O2 (±0.5 kcal/mol)**

| isomer | enthalpy above the lowest of these (kcal/mol) |
| --- | --- |
| CC(=O)CC(=O)CC1CCC1 | 7.0 |
| CC(=O)CCC(=O)CC1CC1 | 6.8 |
| C/C(O)=C/C(=O)CC1CCC1 | 3.8 |
| C=CCCC(=O)CCC(C)=O | 0.0 |

**C8H7BrO (±0.2 kcal/mol)**

| isomer | enthalpy above the lowest of these (kcal/mol) |
| --- | --- |
| Oc1cccc(/C=C\Br)c1 | 1.0 |
| Oc1cccc(/C=C/Br)c1 | 0.0 |

**C9H10S2 (±0.5 kcal/mol)**

| isomer | enthalpy above the lowest of these (kcal/mol) |
| --- | --- |
| CSC1=C[C@H](c2cccs2)C1 | 30.6 |
| C=CS[C@H](C=C)c1cccs1 | 30.5 |
| C=C(/C=C/c1cccs1)SC | 20.4 |
| CS/C=C\C=C\c1cccs1 | 19.1 |
| SC/C=C/c1cccc(S)c1 | 5.2 |
| S=C(S)CCc1ccccc1 | 0.0 |